## Enthalpies of homolysis (computed, isolated molecules, 298.15 K, from a machine-learned potential, ±1.9 kJ/mol)

### CC(=O)OC(F)(F)F

bond: radicals formed | enthalpy of homolysis (kJ/mol)
C-F: CC(=O)O[C](F)F + fluorine atom, [F] | 532.0
C-O: acetyl radical, C[C]=O + [O]C(F)(F)F | 433.6
C-O: CC([O])=O + F[C](F)F | 412.9
C-H: [CH2]C(=O)OC(F)(F)F + hydrogen atom, [H] | 412.7
C-C: methyl radical, [CH3] + O=[C]OC(F)(F)F | 397.6

### FC(Cl)CCl

C-F: fluorine atom, [F] + Cl[CH]CCl | 459.2
C-H: FC(Cl)[CH]Cl + hydrogen atom, [H] | 412.0
C-H: F[C](Cl)CCl + hydrogen atom, [H] | 408.4
C-C: F[CH]Cl + [CH2]Cl | 370.1
C-Cl: F[CH]CCl + chlorine atom, [Cl] | 348.3
C-Cl: [CH2]C(F)Cl + chlorine atom, [Cl] | 346.9

### C=CC(C)CCCC

C-H: [CH]=CC(C)CCCC + hydrogen atom, [H] | 465.6
C-H: C=[C]C(C)CCCC + hydrogen atom, [H] | 451.1
C-H: [CH2]C(C=C)CCCC + hydrogen atom, [H] | 426.3
C-H: [CH2]CCCC(C)C=C + hydrogen atom, [H] | 424.2
C-H: C=CC(C)[CH]CCC + hydrogen atom, [H] | 414.7
C-C: vinyl radical, [CH]=C + C[CH]CCCC | 414.6
C-H: C=CC(C)C[CH]CC + hydrogen atom, [H] | 413.3
C-H: C=CC(C)CC[CH]C + hydrogen atom, [H] | 412.0
C-C: [CH2]C(C)C=C + [CH2]CC | 374.0
C-C: [CH2]CCC(C)C=C + methyl radical, [CH3] | 373.4
C-C: [CH2]CC(C)C=C + ethyl radical, [CH2]C | 369.5
C-H: C=C[C](C)CCCC + hydrogen atom, [H] | 348.7
C-C: C=C[CH]CCCC + methyl radical, [CH3] | 314.0
C-C: C=C[CH]C + [CH2]CCC | 307.2

### C=C(C)CP(C)(C)=O

C-H: [CH]=C(C)CP(C)(C)=O + hydrogen atom, [H] | 468.4
C-H: [CH2]P(C)(=O)CC(=C)C + hydrogen atom, [H] | 431.0
C-C: C=[C]CP(C)(C)=O + methyl radical, [CH3] | 418.5
C-C: C=[C]C + [CH2]P(C)(C)=O | 417.9
C-H: [CH2]C(=C)CP(C)(C)=O + hydrogen atom, [H] | 372.7
C-H: C=C(C)[CH]P(C)(C)=O + hydrogen atom, [H] | 371.3
C-P: C=C(C)C[P](C)=O + methyl radical, [CH3] | 359.5
C-P: [CH2]C(=C)C + C[P](C)=O | 306.3

### 2-allylfuran, C=CCc1ccco1

C-H: C=CCc1[c]cco1 + hydrogen atom, [H] | 501.6
C-H: C=CCc1c[c]co1 + hydrogen atom, [H] | 501.1
C-H: C=CCc1cc[c]o1 + hydrogen atom, [H] | 500.2
C-H: [CH]=CCc1ccco1 + hydrogen atom, [H] | 465.5
C-H: C=[C]Cc1ccco1 + hydrogen atom, [H] | 453.5
C-C: allyl radical, [CH2]C=C + [c]1ccco1 | 405.9
C-C: vinyl radical, [CH]=C + [CH2]c1ccco1 | 354.9
C-H: C=C[CH]c1ccco1 + hydrogen atom, [H] | 315.3

### C=CCC(C)CC(C)=O

C-H: [CH]=CCC(C)CC(C)=O + hydrogen atom, [H] | 464.6
C-H: C=[C]CC(C)CC(C)=O + hydrogen atom, [H] | 449.6
C-H: [CH2]C(CC=C)CC(C)=O + hydrogen atom, [H] | 426.2
C-C: vinyl radical, [CH]=C + [CH2]C(C)CC(C)=O | 422.5
C-H: C=CC[C](C)CC(C)=O + hydrogen atom, [H] | 405.0
C-H: [CH2]C(=O)CC(C)CC=C + hydrogen atom, [H] | 403.4
C-H: C=CCC(C)[CH]C(C)=O + hydrogen atom, [H] | 386.7
C-C: C=CC[CH]CC(C)=O + methyl radical, [CH3] | 374.0
C-H: C=C[CH]C(C)CC(C)=O + hydrogen atom, [H] | 359.4
C-C: C=CCC(C)C[C]=O + methyl radical, [CH3] | 353.1
C-C: [CH2]C(C)CC=C + acetyl radical, C[C]=O | 352.7
C-C: C=CC[CH]C + [CH2]C(C)=O | 349.5
C-C: allyl radical, [CH2]C=C + C[CH]CC(C)=O | 310.0